# Bond dissociation enthalpy by substituent (calculated, isolated molecules, 298.15 K, from a machine-learned potential, ±2 kJ/mol)

substituent: molecule | product | bond dissociation enthalpy (kJ/mol)
isopropyl: CC(C)CNS(=O)(=O)c1cccc(CN)c1 | CC(C)CNS(=O)(=O)c1[c]c(CN)ccc1 + [H] | 477
chloro: NCc1cccc(S(=O)(=O)NCCl)c1 | NCc1[c]c(S(=O)(=O)NCCl)ccc1 + [H] | 477
cyclopropyl: NCc1cccc(S(=O)(=O)NCC2CC2)c1 | NCc1[c]c(S(=O)(=O)NCC2CC2)ccc1 + [H] | 477
trifluoromethyl: NCc1cccc(S(=O)(=O)NCC(F)(F)F)c1 | NCc1[c]c(S(=O)(=O)NCC(F)(F)F)ccc1 + [H] | 477
H: CNS(=O)(=O)c1cccc(CN)c1 | CNS(=O)(=O)c1[c]c(CN)ccc1 + [H] | 477

methyl: CN1CCC(C#N)CC1=O | CN1[CH]CC(C#N)CC1=O + [H] | 380
amino: N#CC1CCN(N)C(=O)C1 | N#CC1C[CH]N(N)C(=O)C1 + [H] | 383
hydroxymethyl: N#CC1CCN(CO)C(=O)C1 | N#CC1C[CH]N(CO)C(=O)C1 + [H] | 383
methylthio: CSN1CCC(C#N)CC1=O | CSN1[CH]CC(C#N)CC1=O + [H] | 387
ethynyl: C#CN1CCC(C#N)CC1=O | C#CN1[CH]CC(C#N)CC1=O + [H] | 391